# Geometry, computed (isolated molecules, Å, at the energy minimum)

## O=C(O)C/C=C\OCC1CC1, C8H12O3

Rotational constants (GHz): 2.044, 0.453, 0.414

23
C8H12O3
C 1.2621 -3.1788 0.6415
H 0.4699 2.6005 -0.7571
O 0.3153 -3.9167 0.5776
C -1.7511 2.9676 0.6743
H -0.7835 -0.3088 -2.2036
H 1.7612 -1.1380 0.3597
H -0.5994 1.9264 -1.9971
O 0.6321 0.6107 -0.9943
C -0.1961 1.7714 -0.9914
H 1.9933 -4.1043 2.0874
C 0.0294 -0.4951 -1.5094
H -2.0534 0.9462 -0.1699
C 1.5478 -2.0088 -0.2589
H -0.0613 -2.5576 -1.6907
O 2.2384 -3.3321 1.5629
C -0.9616 1.9580 1.4595
H -2.8018 3.0759 0.8927
C -1.2947 1.6928 0.0221
H -1.2515 3.8808 0.3853
H -1.4795 1.3854 2.2126
C 0.4365 -1.7276 -1.2134
H 0.0668 2.1929 1.6909
H 2.4810 -2.2406 -0.7805

## N/C=C/C=C/O, C4H7NO

Rotational constants (GHz): 28.481, 1.228, 1.179

13
C4H7NO
H -0.9751 -2.8107 -1.7626
H -0.0027 3.4185 0.8470
O -0.4866 -3.1649 -1.0154
C 0.0477 1.5386 0.0908
C -0.0464 -2.1241 -0.2504
N 0.5842 2.6020 0.8192
H 0.5082 -2.4732 0.6085
H -0.5051 1.8379 -0.7909
H 0.8958 2.3508 1.7435
H -0.8138 -0.5398 -1.3830
C 0.2414 0.2377 0.3542
H 0.8035 -0.0471 1.2379
C -0.2511 -0.8256 -0.4987

## N/C=C\C=C/O, C4H7NO

Rotational constants (GHz): 5.430, 3.314, 2.252

13
C4H7NO
C -1.2823 0.1838 -0.5754
C 1.1982 -0.0517 -0.6674
H -2.2425 0.0740 -1.0578
C 1.5674 -0.4915 0.5501
H -0.1459 -0.7908 1.3519
H 2.0072 0.2757 -1.3059
H -0.5818 1.2089 1.0223
O 0.7849 -1.0304 1.5074
H 2.6067 -0.4713 0.8463
H -2.2121 0.9272 1.0708
N -1.3209 0.5601 0.7817
H -0.2337 -0.3159 -2.2875
C -0.1451 -0.0780 -1.2366